Isomers, calculated (isolated molecules, 298.15 K)

C11H16O2 (±1 kJ/mol):

isomer	relative enthalpy (kJ/mol)
CC(=O)[C@H]1C[C@H](C2CC2)CCC1=O	0
CC(=O)[C@H]1C[C@@H](C2CC2)CCC1=O	1

C14H22BN3O4S (±1.4 kJ/mol):

isomer	relative enthalpy (kJ/mol)
CN(COC(=O)[C@H]1CC[C@@H]2CSCC[C@@H]21)c1nc[nH]c1B(O)O	15
CN(COC(=O)[C@H]1CC[C@@H]2CSCC[C@H]21)c1nc[nH]c1B(O)O	0
CN(COC(=O)[C@H]1CC[C@H]2CSCC[C@@H]21)c1nc[nH]c1B(O)O	4
CN(COC(=O)[C@H]1CC[C@H]2CSCC[C@H]21)c1nc[nH]c1B(O)O	33

C4H7NO (±0.7 kJ/mol):

isomer	relative enthalpy (kJ/mol)
C=C(C)/C=N\O	17
C=C(C)/C=N/O	0

C11H15NOS (±1 kJ/mol):

isomer	relative enthalpy (kJ/mol)
CN(/C=C/[S@](C)=O)Cc1ccccc1	0
CN(/C=C\[S@](C)=O)Cc1ccccc1	17

C6H9NO2 (±1.7 kJ/mol):

isomer	relative enthalpy (kJ/mol)
C=C(C)CC(O)(O)C#N	0
C#CCC[C@](N)(O)C=O	106

C9H18N2O (±0.9 kJ/mol):

isomer	relative enthalpy (kJ/mol)
C1CN[C@H]2CCCNC[C@@H]2OC1	1
C1CN[C@H]2CCCNC[C@H]2OC1	0